Conformers of O/C(=C/c1ccncc1)C[SiH3], computed (gas phase, atoms numbered as in the SMILES, hydrogens last, from a machine-learned potential, ±0.004 eV)

conformer	shape	relative energy (eV)
1	H12-O1-C2-C3 4°; C2-C3-C4-C5 40°; O1-C2-C10-Si11 -50°	0.000
2	H12-O1-C2-C3 180°; C2-C3-C4-C5 39°; O1-C2-C10-Si11 73°	0.043
3	H12-O1-C2-C3 -169°; C2-C3-C4-C5 44°; O1-C2-C10-Si11 -63°	0.072